Conformers of NC[C@@H](OC(=O)O)[C@@H]1CCC[C@H](S)C1 (computed, gas phase, atoms numbered as in the SMILES, hydrogens last, machine-learned potential, ±0.4 kJ/mol)

conformer: shape | relative energy (kJ/mol)
- 1: H15-N1-C2-C3 -74°; N1-C2-C3-O4 178°; C2-C3-O4-C5 -86°; C3-O4-C5-O6 0°; O4-C5-O7-H20 180°; C3 on C8 equatorial; S13 on C12 equatorial | 0.0
- 2: H15-N1-C2-C3 -179°; N1-C2-C3-O4 59°; C2-C3-O4-C5 -96°; C3-O4-C5-O6 -7°; O4-C5-O7-H20 179°; C3 on C8 equatorial; S13 on C12 equatorial | 1.3
- 3: H15-N1-C2-C3 -72°; N1-C2-C3-O4 145°; C2-C3-O4-C5 -76°; C3-O4-C5-O6 0°; O4-C5-O7-H20 180°; C3 on C8 equatorial; S13 on C12 equatorial | 4.5
- 4: H15-N1-C2-C3 60°; N1-C2-C3-O4 65°; C2-C3-O4-C5 -153°; C3-O4-C5-O6 2°; O4-C5-O7-H20 1°; C3 on C8 equatorial; S13 on C12 equatorial | 5.7
- 5: H15-N1-C2-C3 59°; N1-C2-C3-O4 -57°; C2-C3-O4-C5 -86°; C3-O4-C5-O6 -1°; O4-C5-O7-H20 180°; C3 on C8 equatorial; S13 on C12 equatorial | 8.5